Calculated conformers (isolated molecules, atoms numbered as in the SMILES, hydrogens last, from a machine-learned potential, ±0.1 kcal/mol)

CS(=O)(=O)c1nc(N)c2c(C#N)nsc2n1:

conformer: shape | relative energy (kcal/mol)
1: C1-S2-C5-N6 180°; N6-C7-N8-H20 0° | 0.00
2: C1-S2-C5-N6 6°; N6-C7-N8-H20 1° | 1.23

COc1ccc(C[SiH2]c2ccc(Cl)cc2)cc1:

1: C1-O2-C3-C4 -178°; C5-C6-C7-Si8 80°; C6-C7-Si8-C9 55°; C7-Si8-C9-C10 104° | 0.00
2: C1-O2-C3-C4 -2°; C5-C6-C7-Si8 94°; C6-C7-Si8-C9 -53°; C7-Si8-C9-C10 75° | 0.00
3: C1-O2-C3-C4 -1°; C5-C6-C7-Si8 92°; C6-C7-Si8-C9 -54°; C7-Si8-C9-C10 79° | 0.05
4: C1-O2-C3-C4 178°; C5-C6-C7-Si8 95°; C6-C7-Si8-C9 -57°; C7-Si8-C9-C10 76° | 0.14
5: C1-O2-C3-C4 1°; C5-C6-C7-Si8 84°; C6-C7-Si8-C9 60°; C7-Si8-C9-C10 99° | 0.21

C#CC[C@@H](CN)c1ccc(C(F)(F)F)cc1:

1: C2-C3-C4-C5 63°; C3-C4-C5-N6 -175°; C4-C5-N6-H23 -69°; C3-C4-C7-C8 121°; C9-C10-C11-F12 -30° | 0.00
2: C2-C3-C4-C5 176°; C3-C4-C5-N6 -174°; C4-C5-N6-H23 176°; C3-C4-C7-C8 -61°; C9-C10-C11-F12 35° | 0.22
3: C2-C3-C4-C5 173°; C3-C4-C5-N6 -62°; C4-C5-N6-H23 171°; C3-C4-C7-C8 119°; C9-C10-C11-F12 91° | 0.46
4: C2-C3-C4-C5 -55°; C3-C4-C5-N6 -56°; C4-C5-N6-H23 83°; C3-C4-C7-C8 102°; C9-C10-C11-F12 87° | 0.47
5: C2-C3-C4-C5 -59°; C3-C4-C5-N6 -172°; C4-C5-N6-H23 177°; C3-C4-C7-C8 -76°; C9-C10-C11-F12 -147° | 0.55

C=CO[C@@H](/C=C/c1ccc(Cl)cc1)SC:

1: C1-C2-O3-C4 4°; C2-O3-C4-C5 160°; O3-C4-C5-C6 6°; C5-C6-C7-C8 165°; O3-C4-S14-C15 -62° | 0.00
2: C1-C2-O3-C4 169°; C2-O3-C4-C5 171°; O3-C4-C5-C6 7°; C5-C6-C7-C8 165°; O3-C4-S14-C15 -59° | 0.08
3: C1-C2-O3-C4 -8°; C2-O3-C4-C5 82°; O3-C4-C5-C6 9°; C5-C6-C7-C8 163°; O3-C4-S14-C15 -64° | 0.77
4: C1-C2-O3-C4 -9°; C2-O3-C4-C5 83°; O3-C4-C5-C6 11°; C5-C6-C7-C8 171°; O3-C4-S14-C15 68° | 1.00
5: C1-C2-O3-C4 3°; C2-O3-C4-C5 157°; O3-C4-C5-C6 149°; C5-C6-C7-C8 168°; O3-C4-S14-C15 -59° | 1.43

C=CO[C@@H](/C=C\c1ccc(Cl)cc1)SC:

1: C1-C2-O3-C4 -3°; C2-O3-C4-C5 81°; O3-C4-C5-C6 -135°; C5-C6-C7-C8 -40°; O3-C4-S14-C15 63° | 0.00
2: C1-C2-O3-C4 178°; C2-O3-C4-C5 169°; O3-C4-C5-C6 -137°; C5-C6-C7-C8 142°; O3-C4-S14-C15 -64° | 1.35
3: C1-C2-O3-C4 -173°; C2-O3-C4-C5 77°; O3-C4-C5-C6 -134°; C5-C6-C7-C8 142°; O3-C4-S14-C15 61° | 1.66
4: C1-C2-O3-C4 5°; C2-O3-C4-C5 158°; O3-C4-C5-C6 -129°; C5-C6-C7-C8 49°; O3-C4-S14-C15 168° | 2.32
5: C1-C2-O3-C4 -4°; C2-O3-C4-C5 74°; O3-C4-C5-C6 21°; C5-C6-C7-C8 43°; O3-C4-S14-C15 66° | 2.49

O=[N+]([O-])c1noc(S)n1:

1: O1-N2-C4-N5 177°; O6-C7-S8-H10 -179° | 0.00
2: O1-N2-C4-N5 -180°; O6-C7-S8-H10 0° | 0.09